A relaxed molecule: calculated positions (Å); atoms in the order of the SMILES, hydrogens last

atom  x (Å)   y (Å)   z (Å)
C1    -2.874  -0.372  2.156
C2    -1.453  -0.460  1.685
C3    -1.095  -1.159  0.601
C4    0.296   -1.397  0.092
C5    0.745   -0.466  -1.017
C6    2.011   -0.650  -1.580
C7    2.482   0.199   -2.571
C8    1.691   1.254   -3.022
C9    0.431   1.444   -2.474
C10   -0.039  0.588   -1.477
C11   -0.473  0.227   2.592
N12   0.510   0.946   1.990
O13   -0.577  0.152   3.803
H14   -3.218  0.663   2.162
H15   -2.945  -0.737  3.178
H16   -3.531  -0.956  1.514
H17   -1.893  -1.631  0.037
H18   0.357   -2.423  -0.280
H19   1.012   -1.322  0.911
H20   2.632   -1.466  -1.231
H21   3.466   0.043   -2.991
H22   2.056   1.918   -3.790
H23   -0.192  2.257   -2.817
H24   -1.024  0.746   -1.056
H25   0.507   1.120   1.002
H26   1.121   1.480   2.582

SMILES: C/C(=C/Cc1ccccc1)C(N)=O